Calculated positions (bohr) and forces (hartree/bohr, ±0.00018), one bond to hydrogen stretched or pressed. Atoms in the order of the SMILES, hydrogens last

molecule,bond,relaxed length (bohr),length (bohr),"force on H, away from its neighbour (hartree/bohr)",energy above the relaxed shape (hartree)
CS(=O)(=O)c1nccc(CO)n1,C1–H13,2.050,1.887,0.0743,0.0056

CS(=O)(=O)c1nccc(CO)n1

20
positions, forces
C -3.967 -4.986 -0.232 0.0157 -0.0182 0.0667
S -0.790 -4.231 0.408 0.0004 -0.0006 0.0017
O -0.294 -4.705 3.023 0.0002 0.0002 -0.0004
O 0.770 -5.332 -1.505 -0.0006 0.0002 0.0000
C -0.671 -0.865 -0.032 0.0006 0.0001 0.0002
N -2.767 0.309 -0.690 -0.0001 -0.0006 0.0000
C -2.534 2.821 -0.990 -0.0002 0.0009 -0.0001
C -0.270 4.061 -0.634 -0.0006 0.0002 -0.0002
C 1.813 2.599 0.062 0.0009 0.0004 0.0002
C 4.386 3.726 0.510 -0.0006 0.0003 -0.0002
O 6.197 1.918 1.152 0.0003 0.0001 0.0000
N 1.609 0.117 0.367 -0.0006 -0.0006 -0.0002
H -4.382 -4.511 -2.010 -0.0164 0.0187 -0.0700
H -4.062 -7.024 0.028 0.0002 0.0002 0.0011
H -5.183 -4.019 1.104 0.0004 -0.0004 0.0011
H -4.229 3.829 -1.529 0.0003 -0.0003 0.0001
H -0.113 6.081 -0.886 0.0000 -0.0002 0.0001
H 4.217 5.136 2.015 0.0001 0.0000 -0.0001
H 4.959 4.730 -1.206 0.0000 -0.0002 0.0002
H 5.347 0.304 1.204 0.0000 -0.0003 0.0000